## Tautomers, calculated (isolated molecules, 298.15 K, ±0.02 eV)

tautomer A	tautomer B	ΔH (A to B) (eV)	ΔG (A to B) (eV)
NCCC1=CC(=S)CC=C1	NCCc1cccc(S)c1	-1.034	-1.028
NCCC1=CC(=S)C=CC1	NCCc1cccc(S)c1	-0.905	-0.917
NCC=C1C=CCC(=S)C1	NCCc1cccc(S)c1	-1.349	-1.351
NCCC1=CC=CC(=S)C1	NCCc1cccc(S)c1	-1.041	-1.042
N=C(O)Cc1cccc(CN)c1	NCc1cccc(CC(N)=O)c1	-0.484	-0.500
NCc1cccc(C=C(N)O)c1	NCc1cccc(CC(N)=O)c1	-0.882	-0.897
Nc1cccc(CC=C(O)O)c1	Nc1cccc(CCC(=O)O)c1	-1.087	-1.075
Nc1cccc(C=[N+]([O-])O)c1	Nc1cccc(C[N+](=O)[O-])c1	-0.316	-0.326
OC(O)=CCc1cccc(-c2ccccc2)c1	O=C(O)CCc1cccc(-c2ccccc2)c1	-1.101	-1.088
OC(O)=CCc1cccc(-c2cccs2)c1	O=C(O)CCc1cccc(-c2cccs2)c1	-1.110	-1.097